## Geometry, computed (isolated molecules, Å, at the energy minimum)

### CC(C)c1ccccc1Sc1nncs1, C11H12N2S2

27
CC(C)c1ccccc1Sc1nncs1
N -0.2170 -3.8181 -0.4424
H -0.1676 1.2686 4.0808
H -1.7276 1.1176 -2.8999
C -0.1282 -2.6505 0.1247
C -0.8016 -0.2223 1.0981
C -0.3068 0.7498 0.2126
H -1.1338 -0.8099 3.1281
H 1.7675 0.7283 -1.5841
H 0.6275 2.6758 0.1226
H -0.4427 -0.4813 -1.5048
C -0.3815 0.5858 -1.2892
H 0.8973 2.2207 -1.9548
C 0.8486 1.1329 -2.0075
H 3.0167 -3.9231 -0.3083
N 1.0111 -4.3946 -0.6437
C 0.2351 1.9078 0.7742
S 1.4917 -2.1394 0.4631
C -0.2080 1.1281 3.0104
H -1.6572 2.3081 -1.5953
H -2.5436 0.7970 -1.3656
S -1.5567 -1.7212 0.5123
C 0.2847 2.1006 2.1493
C 1.9801 -3.6386 -0.2271
C -0.7503 -0.0341 2.4804
C -1.6580 1.2404 -1.8194
H 0.7116 3.0108 2.5468
H 0.8087 0.8607 -3.0615

Rotational constants (GHz): 0.743, 0.385, 0.344

### O=Cc1cncc(C2CC2)c1, C9H9NO

20
O=Cc1cncc(C2CC2)c1
H -1.1948 -1.2695 -3.7074
C -0.4177 -0.0165 -0.5889
H -1.2209 0.7022 -0.4856
H 1.3789 0.2932 2.3247
C 0.6803 -1.7033 -1.8922
C -0.3484 -0.7785 -1.7514
H -0.2174 2.4197 0.7619
H -1.6439 0.6599 1.8348
H 0.7533 -2.3066 -2.7896
H -0.7651 0.9013 3.4128
C 1.5320 -1.1634 0.1424
C 0.5435 -0.2029 0.3950
N 1.6164 -1.9030 -0.9628
C 0.5631 0.5538 1.6654
C -1.3450 -0.6192 -2.8285
O -2.2714 0.1579 -2.7834
H 2.3007 -1.3380 0.8864
C 0.1201 1.9957 1.6961
H 0.6671 2.6713 2.3347
C -0.7307 0.9458 2.3356

Rotational constants (GHz): 1.702, 0.847, 0.592

### C#Cc1cocc1OC, C7H6O2

15
C#Cc1cocc1OC
H 1.8558 -1.7309 -1.9334
C -1.3927 -3.0670 -0.2171
H -2.0565 -3.8822 -0.0735
H -0.8605 2.6401 0.4653
O -0.8872 0.6041 0.8391
O 1.9524 0.2193 -1.2531
H 1.5106 2.0015 -0.2710
C 0.1214 0.2665 0.0186
C 0.2405 -1.0436 -0.5639
C 1.3715 -0.9946 -1.3196
C -0.8195 1.9411 1.3029
H -1.6783 2.0886 1.9475
C 1.1793 0.9939 -0.4276
H 0.1002 2.1046 1.8682
C -0.6370 -2.1414 -0.3824

Rotational constants (GHz): 2.240, 1.594, 0.937

### C[C@H]1CN(C(=O)NC(N)=O)[C@H](F)[C@H](C(=O)O)CN1C=O, C10H15FN4O5

35
C[C@H]1CN(C(=O)NC(N)=O)[C@H](F)[C@H](C(=O)O)CN1C=O
H -1.4461 0.2153 -2.5967
C -0.4075 -1.2132 -1.5066
H -2.0884 3.2967 0.3955
N -0.5234 -0.4602 -0.3567
H -0.3343 -2.2407 0.6143
C 1.0053 0.5519 2.2183
H 1.7525 -1.0124 0.9409
F -1.4413 -0.9501 1.6924
C -1.0176 3.2077 0.5747
H 1.4522 2.6631 -0.3728
H 1.2326 -3.6970 3.0885
H -2.1231 0.9176 -0.4895
H 1.9999 0.7235 2.6177
O 2.9163 1.6116 0.5507
C -0.8239 -1.0958 -3.9782
C 0.9335 -0.8604 1.6489
O -1.3591 -0.4404 -4.8478
H -0.1182 -2.6050 -5.0915
C 1.1184 -1.8603 2.7705
H -1.2381 1.4095 1.6866
H 0.1813 -2.7563 -3.3584
O 1.1087 -3.1276 2.3183
H -0.7620 3.8133 1.4410
N 0.7359 1.5591 1.2109
C -0.6577 1.7514 0.8329
H 0.2862 0.6659 3.0263
O 1.2668 -1.5768 3.9283
C 1.7607 1.9626 0.4146
H -0.6001 1.3992 -1.2586
C -1.0338 0.9076 -0.3864
H -0.5000 3.6112 -0.2938
O 0.1034 -2.3234 -1.4986
N -0.1456 -2.2396 -4.1595
C -0.3416 -1.1878 0.8734
N -0.8919 -0.6200 -2.6494

Rotational constants (GHz): 0.455, 0.241, 0.193

### C[C@H]1CN(C(=O)NC(N)=O)[C@@H](F)[C@H](C(=O)O)CN1C=O, C10H15FN4O5

35
C[C@H]1CN(C(=O)NC(N)=O)[C@@H](F)[C@H](C(=O)O)CN1C=O
C 1.4198 -0.3103 -1.5671
N 0.5811 -0.1637 -0.4681
H 0.4756 1.5773 2.4045
C -1.3922 0.9482 1.6626
H -2.4919 -1.5932 -0.2714
O 1.3614 -1.2866 -2.2965
H -1.8329 1.2270 2.6165
H 2.8967 -1.0370 -3.4265
H -0.3371 -1.8443 -1.1513
C 0.8912 0.8105 0.5260
H 4.2275 -0.1819 -4.1981
H -1.6178 1.1931 -1.1839
H -3.4296 -1.7308 1.5956
H -1.5364 1.7806 0.9763
C -2.2274 0.2938 -1.2461
H -3.2764 0.5723 -1.1682
C -0.4198 -1.2065 -0.2762
C -1.8620 -0.7078 -0.1635
N 2.2946 0.7308 -1.7627
C -2.8692 -0.9096 2.0571
C 0.1104 0.7209 1.8292
O -0.2217 -0.9201 3.6251
H 2.1331 1.6114 -1.3022
O 1.6266 -1.0078 2.4226
H 1.9582 0.8104 0.7342
H -1.1370 -0.5761 3.6052
N -2.1281 -0.2033 1.1796
O -2.9242 -0.6753 3.2583
O 3.9249 1.8788 -2.8185
C 3.3156 0.8342 -2.7340
H -0.1708 -1.8162 0.5942
N 3.5448 -0.2677 -3.4703
H -2.0549 -0.1515 -2.2251
C 0.5594 -0.4956 2.6357
F 0.6084 2.0961 0.0069

Rotational constants (GHz): 0.687, 0.211, 0.194